**Conformers of COCN(C)/C=C\c1ccc(C#N)cc1, computed (gas phase, atoms numbered as in the SMILES, hydrogens last, ±0.4 kJ/mol)**

| conformer | shape | energy above the lowest (kJ/mol) |
| --- | --- | --- |
| 1 | C1-O2-C3-N4 65°; O2-C3-N4-C5 58°; C3-N4-C6-C7 -177°; C6-C7-C8-C9 -145° | 0.00 |
| 2 | C1-O2-C3-N4 -69°; O2-C3-N4-C5 -50°; C3-N4-C6-C7 50°; C6-C7-C8-C9 -159° | 2.22 |
| 3 | C1-O2-C3-N4 179°; O2-C3-N4-C5 -65°; C3-N4-C6-C7 172°; C6-C7-C8-C9 157° | 3.87 |
| 4 | C1-O2-C3-N4 -180°; O2-C3-N4-C5 67°; C3-N4-C6-C7 3°; C6-C7-C8-C9 -122° | 6.46 |